Conformers, computed (gas phase, atoms numbered as in the SMILES, hydrogens last, machine-learned potential, ±0.1 kcal/mol):

Fc1nccnc1CO/C=N/[C@@H]1CC[C@H]2CNCO[C@H]2CC1:

{"conformer": "1", "shape": "N6-C7-C8-O9 53°; C7-C8-O9-C10 64°; C8-O9-C10-N11 1°; C10-N11-C12-C13 -118°; C14 on C15 axial; C21 on C20 equatorial", "relative_energy_kcal_per_mol": 0.00}
{"conformer": "2", "shape": "N6-C7-C8-O9 53°; C7-C8-O9-C10 65°; C8-O9-C10-N11 1°; C10-N11-C12-C13 -115°; C14 on C15 axial; C21 on C20 equatorial", "relative_energy_kcal_per_mol": 0.01}
{"conformer": "3", "shape": "N6-C7-C8-O9 109°; C7-C8-O9-C10 176°; C8-O9-C10-N11 1°; C10-N11-C12-C13 -112°; C14 on C15 axial; C21 on C20 equatorial", "relative_energy_kcal_per_mol": 0.74}
{"conformer": "4", "shape": "N6-C7-C8-O9 49°; C7-C8-O9-C10 67°; C8-O9-C10-N11 -2°; C10-N11-C12-C13 -125°", "relative_energy_kcal_per_mol": 4.06}
{"conformer": "5", "shape": "N6-C7-C8-O9 -108°; C7-C8-O9-C10 -178°; C8-O9-C10-N11 -1°; C10-N11-C12-C13 -121°; C14 on C15 equatorial; C21 on C20 axial", "relative_energy_kcal_per_mol": 5.91}

Fc1nccnc1CO/C=N\[C@@H]1CC[C@@H]2CNCO[C@H]2CC1:

{"conformer": "1", "shape": "N6-C7-C8-O9 -103°; C7-C8-O9-C10 76°; C8-O9-C10-N11 -173°; C10-N11-C12-C13 -150°; C14 on C15 equatorial; C21 on C20 equatorial", "relative_energy_kcal_per_mol": 0.00}
{"conformer": "2", "shape": "N6-C7-C8-O9 114°; C7-C8-O9-C10 143°; C8-O9-C10-N11 -180°; C10-N11-C12-C13 -149°; C14 on C15 equatorial; C21 on C20 equatorial", "relative_energy_kcal_per_mol": 1.95}
{"conformer": "3", "shape": "N6-C7-C8-O9 85°; C7-C8-O9-C10 87°; C8-O9-C10-N11 -165°; C10-N11-C12-C13 -152°; C14 on C15 equatorial; C21 on C20 equatorial", "relative_energy_kcal_per_mol": 2.03}
{"conformer": "4", "shape": "N6-C7-C8-O9 -105°; C7-C8-O9-C10 80°; C8-O9-C10-N11 -155°; C10-N11-C12-C13 59°; C14 on C15 equatorial; C21 on C20 equatorial", "relative_energy_kcal_per_mol": 2.70}
{"conformer": "5", "shape": "N6-C7-C8-O9 -107°; C7-C8-O9-C10 74°; C8-O9-C10-N11 -172°; C10-N11-C12-C13 -151°; C14 on C15 equatorial; C21 on C20 equatorial", "relative_energy_kcal_per_mol": 3.73}

Fc1ncnn1/C=C/[C@@H]1CCC[C@@H]2OCO[C@@H]2C1:

{"conformer": "1", "shape": "N5-N6-C7-C8 -1°; C7-C8-C9-C10 -115°", "relative_energy_kcal_per_mol": 0.00}
{"conformer": "2", "shape": "N5-N6-C7-C8 1°; C7-C8-C9-C10 118°", "relative_energy_kcal_per_mol": 0.23}
{"conformer": "3", "shape": "N5-N6-C7-C8 179°; C7-C8-C9-C10 -115°", "relative_energy_kcal_per_mol": 1.03}
{"conformer": "4", "shape": "N5-N6-C7-C8 180°; C7-C8-C9-C10 115°", "relative_energy_kcal_per_mol": 1.54}
{"conformer": "5", "shape": "N5-N6-C7-C8 0°; C7-C8-C9-C10 -113°", "relative_energy_kcal_per_mol": 2.07}

Fc1ncnn1/C=C/[C@@H]1CCC[C@H]2OCO[C@@H]2C1:

{"conformer": "1", "shape": "N5-N6-C7-C8 0°; C7-C8-C9-C10 124°", "relative_energy_kcal_per_mol": 0.00}
{"conformer": "2", "shape": "N5-N6-C7-C8 0°; C7-C8-C9-C10 -119°", "relative_energy_kcal_per_mol": 1.13}
{"conformer": "3", "shape": "N5-N6-C7-C8 0°; C7-C8-C9-C10 130°", "relative_energy_kcal_per_mol": 1.18}
{"conformer": "4", "shape": "N5-N6-C7-C8 1°; C7-C8-C9-C10 116°", "relative_energy_kcal_per_mol": 1.26}
{"conformer": "5", "shape": "N5-N6-C7-C8 0°; C7-C8-C9-C10 2°", "relative_energy_kcal_per_mol": 1.29}

Fc1ncnn1/C=C/[C@@H]1CCC[C@H]2OCO[C@H]2C1:

{"conformer": "1", "shape": "N5-N6-C7-C8 -1°; C7-C8-C9-C10 -118°", "relative_energy_kcal_per_mol": 0.00}
{"conformer": "2", "shape": "N5-N6-C7-C8 1°; C7-C8-C9-C10 -7°", "relative_energy_kcal_per_mol": 1.26}
{"conformer": "3", "shape": "N5-N6-C7-C8 178°; C7-C8-C9-C10 8°", "relative_energy_kcal_per_mol": 1.55}
{"conformer": "4", "shape": "N5-N6-C7-C8 -1°; C7-C8-C9-C10 -117°", "relative_energy_kcal_per_mol": 2.07}
{"conformer": "5", "shape": "N5-N6-C7-C8 -1°; C7-C8-C9-C10 0°", "relative_energy_kcal_per_mol": 2.67}

Fc1ncnn1/C=C\[C@@H]1CCC[C@@H]2OCO[C@@H]2C1:

{"conformer": "1", "shape": "N5-N6-C7-C8 16°; C7-C8-C9-C10 -92°", "relative_energy_kcal_per_mol": 0.00}
{"conformer": "2", "shape": "N5-N6-C7-C8 131°; C7-C8-C9-C10 -121°", "relative_energy_kcal_per_mol": 0.88}
{"conformer": "3", "shape": "N5-N6-C7-C8 -2°; C7-C8-C9-C10 68°", "relative_energy_kcal_per_mol": 3.52}
{"conformer": "4", "shape": "N5-N6-C7-C8 -14°; C7-C8-C9-C10 -143°", "relative_energy_kcal_per_mol": 4.71}
{"conformer": "5", "shape": "N5-N6-C7-C8 -37°; C7-C8-C9-C10 88°", "relative_energy_kcal_per_mol": 5.11}